## Computed enthalpies of homolysis (gas phase, 298.15 K, machine-learned potential, ±0.6 kcal/mol)

### CS(=O)(=O)C1CCC(=O)C(CN)C1

bond	radicals formed	enthalpy of homolysis (kcal/mol)
C-H	[CH2]S(=O)(=O)C1CCC(=O)C(CN)C1 + hydrogen atom, [H]	104.6
N-H	CS(=O)(=O)C1CCC(=O)C(C[NH])C1 + hydrogen atom, [H]	102.1
C-H	CS(=O)(=O)C1[CH]CC(=O)C(CN)C1 + hydrogen atom, [H]	98.1
C-H	CS(=O)(=O)C1[CH]C(CN)C(=O)CC1 + hydrogen atom, [H]	96.9
C-H	CS(=O)(=O)[C]1CCC(=O)C(CN)C1 + hydrogen atom, [H]	96.9
C-H	CS(=O)(=O)C1CCC(=O)C([CH]N)C1 + hydrogen atom, [H]	93.4
C-H	CS(=O)(=O)C1C[CH]C(=O)C(CN)C1 + hydrogen atom, [H]	92.1
C-H	CS(=O)(=O)C1CCC(=O)[C](CN)C1 + hydrogen atom, [H]	90.6
C-N	[CH2]C1CC(S(C)(=O)=O)CCC1=O + amino radical, [NH2]	88.3
C-C	CS(=O)(=O)C1C[CH]C(=O)CC1 + [CH2]N	75.9
C-S	C[S](=O)=O + NCC1C[CH]CCC1=O	71.4
C-S	methyl radical, [CH3] + NCC1CC([S](=O)=O)CCC1=O	71.2

### CS(=O)(=O)C1CCC(=O)C(Cl)C1

bond	radicals formed	enthalpy of homolysis (kcal/mol)
C-H	[CH2]S(=O)(=O)C1CCC(=O)C(Cl)C1 + hydrogen atom, [H]	104.3
C-H	CS(=O)(=O)C1[CH]CC(=O)C(Cl)C1 + hydrogen atom, [H]	99.2
C-H	CS(=O)(=O)[C]1CCC(=O)C(Cl)C1 + hydrogen atom, [H]	98.1
C-H	CS(=O)(=O)C1[CH]C(Cl)C(=O)CC1 + hydrogen atom, [H]	97.8
C-H	CS(=O)(=O)C1C[CH]C(=O)C(Cl)C1 + hydrogen atom, [H]	92.1
C-H	CS(=O)(=O)C1CCC(=O)[C](Cl)C1 + hydrogen atom, [H]	88.3
C-Cl	CS(=O)(=O)C1C[CH]C(=O)CC1 + chlorine atom, [Cl]	74.8
C-S	methyl radical, [CH3] + O=C1CCC([S](=O)=O)CC1Cl	72.0
C-S	C[S](=O)=O + O=C1CC[CH]CC1Cl	71.0

### CS(=O)(=O)C1CCC(=O)C(O)C1

bond	radicals formed	enthalpy of homolysis (kcal/mol)
O-H	CS(=O)(=O)C1CCC(=O)C([O])C1 + hydrogen atom, [H]	107.3
C-H	[CH2]S(=O)(=O)C1CCC(=O)C(O)C1 + hydrogen atom, [H]	104.4
C-H	CS(=O)(=O)C1[CH]C(O)C(=O)CC1 + hydrogen atom, [H]	97.5
C-H	CS(=O)(=O)C1[CH]CC(=O)C(O)C1 + hydrogen atom, [H]	97.3
C-H	CS(=O)(=O)[C]1CCC(=O)C(O)C1 + hydrogen atom, [H]	97.2
C-H	CS(=O)(=O)C1C[CH]C(=O)C(O)C1 + hydrogen atom, [H]	92.4
C-O	CS(=O)(=O)C1C[CH]C(=O)CC1 + hydroxyl radical, [OH]	89.6
C-H	CS(=O)(=O)C1CCC(=O)[C](O)C1 + hydrogen atom, [H]	78.4
C-S	methyl radical, [CH3] + O=C1CCC([S](=O)=O)CC1O	71.8
C-S	C[S](=O)=O + O=C1CC[CH]CC1O	70.4

### CS(=O)(=O)C1CCC(=O)C(S(C)(=O)=O)C1

bond	radicals formed	enthalpy of homolysis (kcal/mol)
C-H	[CH2]S(=O)(=O)C1CC(S(C)(=O)=O)CCC1=O + hydrogen atom, [H]	104.8
C-H	[CH2]S(=O)(=O)C1CCC(=O)C(S(C)(=O)=O)C1 + hydrogen atom, [H]	104.3
C-H	CS(=O)(=O)C1[CH]CC(=O)C(S(C)(=O)=O)C1 + hydrogen atom, [H]	99.4
C-H	CS(=O)(=O)[C]1CCC(=O)C(S(C)(=O)=O)C1 + hydrogen atom, [H]	99.3
C-H	CS(=O)(=O)C1[CH]C(S(C)(=O)=O)C(=O)CC1 + hydrogen atom, [H]	98.8
C-H	CS(=O)(=O)[C]1CC(S(C)(=O)=O)CCC1=O + hydrogen atom, [H]	95.9
C-H	CS(=O)(=O)C1C[CH]C(=O)C(S(C)(=O)=O)C1 + hydrogen atom, [H]	90.5
C-S	CS(=O)(=O)C1CCC(=O)C([S](=O)=O)C1 + methyl radical, [CH3]	74.4
C-S	methyl radical, [CH3] + CS(=O)(=O)C1CC([S](=O)=O)CCC1=O	72.6
C-S	C[S](=O)=O + CS(=O)(=O)C1C[CH]CCC1=O	72.0
C-S	CS(=O)(=O)C1C[CH]C(=O)CC1 + C[S](=O)=O	63.8